**Conformers (computed, isolated molecules, atoms numbered as in the SMILES, hydrogens last, ±0.4 kJ/mol)**

NN[C@@H]1C[C@@H]2CCN[C@@H](/C=N/c3ccccc3)NC[C@@H]2S1:

{"conformer": "1", "shape": "H22-N1-N2-C3 80°; N1-N2-C3-C4 173°; N8-C9-C10-N11 134°; C10-N11-C12-C13 45°", "delta_e_kj_per_mol": 0.00}
{"conformer": "2", "shape": "H22-N1-N2-C3 -38°; N1-N2-C3-C4 175°; N8-C9-C10-N11 164°; C10-N11-C12-C13 -134°", "delta_e_kj_per_mol": 4.84}
{"conformer": "3", "shape": "H22-N1-N2-C3 79°; N1-N2-C3-C4 176°; N8-C9-C10-N11 138°; C10-N11-C12-C13 -47°; hydrogen bond N18-H···N11 2.14 Å", "delta_e_kj_per_mol": 9.45}
{"conformer": "4", "shape": "H22-N1-N2-C3 77°; N1-N2-C3-C4 60°; N8-C9-C10-N11 105°; C10-N11-C12-C13 46°; hydrogen bond N18-H···N11 2.20 Å", "delta_e_kj_per_mol": 11.40}
{"conformer": "5", "shape": "H22-N1-N2-C3 -83°; N1-N2-C3-C4 -177°; N8-C9-C10-N11 -12°; C10-N11-C12-C13 45°", "delta_e_kj_per_mol": 11.74}

NN[C@@H]1C[C@@H]2CCN[C@@H](/C=N/c3ccccc3)NC[C@H]2S1:

{"conformer": "1", "shape": "H22-N1-N2-C3 -34°; N1-N2-C3-C4 171°; N8-C9-C10-N11 142°; C10-N11-C12-C13 136°", "delta_e_kj_per_mol": 0.00}
{"conformer": "2", "shape": "H22-N1-N2-C3 -32°; N1-N2-C3-C4 -77°; N8-C9-C10-N11 144°; C10-N11-C12-C13 -45°; hydrogen bond N18-H···N11 2.17 Å", "delta_e_kj_per_mol": 4.82}
{"conformer": "3", "shape": "H22-N1-N2-C3 -87°; N1-N2-C3-C4 68°; N8-C9-C10-N11 -24°; C10-N11-C12-C13 135°", "delta_e_kj_per_mol": 5.86}
{"conformer": "4", "shape": "H22-N1-N2-C3 84°; N1-N2-C3-C4 178°; N8-C9-C10-N11 135°; C10-N11-C12-C13 -46°; hydrogen bond N18-H···N11 2.11 Å", "delta_e_kj_per_mol": 8.21}
{"conformer": "5", "shape": "H22-N1-N2-C3 -83°; N1-N2-C3-C4 -177°; N8-C9-C10-N11 132°; C10-N11-C12-C13 -140°; hydrogen bond N18-H···N11 2.12 Å", "delta_e_kj_per_mol": 10.05}

c1nn[nH]c1CCC[C@@H]1CCC[C@@H]2CCCC[C@@H]2C1:

{"conformer": "1", "shape": "N4-C5-C6-C7 70°; C5-C6-C7-C8 65°; C6-C7-C8-C9 -173°; C7-C8-C9-C10 -57°; C12 on C13 equatorial; C19 on C18 axial", "delta_e_kj_per_mol": 0.00}
{"conformer": "2", "shape": "N4-C5-C6-C7 64°; C5-C6-C7-C8 53°; C6-C7-C8-C9 56°; C7-C8-C9-C10 -172°; C12 on C13 axial; C19 on C18 equatorial", "delta_e_kj_per_mol": 0.25}
{"conformer": "3", "shape": "N4-C5-C6-C7 105°; C5-C6-C7-C8 -64°; C6-C7-C8-C9 173°; C7-C8-C9-C10 -170°; C12 on C13 equatorial; C19 on C18 axial", "delta_e_kj_per_mol": 0.90}
{"conformer": "4", "shape": "N4-C5-C6-C7 -81°; C5-C6-C7-C8 -180°; C6-C7-C8-C9 -174°; C7-C8-C9-C10 -60°; C12 on C13 equatorial; C19 on C18 axial", "delta_e_kj_per_mol": 1.10}
{"conformer": "5", "shape": "N4-C5-C6-C7 -70°; C5-C6-C7-C8 -65°; C6-C7-C8-C9 -180°; C7-C8-C9-C10 -166°; C12 on C13 axial; C19 on C18 equatorial", "delta_e_kj_per_mol": 1.34}

c1nn[nH]c1CCC[C@@H]1CCC[C@H]2CCCC[C@H]2C1:

{"conformer": "1", "shape": "N4-C5-C6-C7 75°; C5-C6-C7-C8 -177°; C6-C7-C8-C9 -60°; C7-C8-C9-C10 -53°; C12 on C13 equatorial; C19 on C18 axial", "delta_e_kj_per_mol": 0.00}
{"conformer": "2", "shape": "N4-C5-C6-C7 -49°; C5-C6-C7-C8 -72°; C6-C7-C8-C9 69°; C7-C8-C9-C10 -169°; C12 on C13 equatorial; C19 on C18 axial", "delta_e_kj_per_mol": 1.35}
{"conformer": "3", "shape": "N4-C5-C6-C7 75°; C5-C6-C7-C8 179°; C6-C7-C8-C9 -176°; C7-C8-C9-C10 73°; C12 on C13 equatorial; C19 on C18 axial", "delta_e_kj_per_mol": 3.13}
{"conformer": "4", "shape": "N4-C5-C6-C7 -150°; C5-C6-C7-C8 67°; C6-C7-C8-C9 -176°; C7-C8-C9-C10 73°; C12 on C13 equatorial; C19 on C18 axial", "delta_e_kj_per_mol": 3.97}
{"conformer": "5", "shape": "N4-C5-C6-C7 -61°; C5-C6-C7-C8 -169°; C6-C7-C8-C9 91°; C7-C8-C9-C10 68°; C12 on C13 equatorial; C19 on C18 axial", "delta_e_kj_per_mol": 9.21}

CCOC[Si](C)(C)[C@@H]1CC[C@@H]1OCc1cccc(NN)c1:

{"conformer": "1", "shape": "C1-C2-O3-C4 -179°; C2-O3-C4-Si5 -179°; O3-C4-Si5-C6 63°; C4-Si5-C8-C9 -67°; C10-C11-O12-C13 70°", "delta_e_kj_per_mol": 0.00}
{"conformer": "2", "shape": "C1-C2-O3-C4 179°; C2-O3-C4-Si5 180°; O3-C4-Si5-C6 -64°; C4-Si5-C8-C9 -72°; C10-C11-O12-C13 168°", "delta_e_kj_per_mol": 2.48}
{"conformer": "3", "shape": "C1-C2-O3-C4 -180°; C2-O3-C4-Si5 177°; O3-C4-Si5-C6 -58°; C4-Si5-C8-C9 -72°; C10-C11-O12-C13 164°", "delta_e_kj_per_mol": 3.27}
{"conformer": "4", "shape": "C1-C2-O3-C4 179°; C2-O3-C4-Si5 178°; O3-C4-Si5-C6 -177°; C4-Si5-C8-C9 -71°; C10-C11-O12-C13 68°", "delta_e_kj_per_mol": 6.91}
{"conformer": "5", "shape": "C1-C2-O3-C4 175°; C2-O3-C4-Si5 -103°; O3-C4-Si5-C6 175°; C4-Si5-C8-C9 53°; C10-C11-O12-C13 65°", "delta_e_kj_per_mol": 9.46}

CC(C)(C)c1ccc2cccc(C(=O)O)c2c1:

{"conformer": "1", "shape": "C1-C2-C5-C6 60°; C11-C12-C13-O14 165°; C12-C13-O15-H32 178°", "delta_e_kj_per_mol": 0.00}
{"conformer": "2", "shape": "C1-C2-C5-C6 0°; C11-C12-C13-O14 164°; C12-C13-O15-H32 178°", "delta_e_kj_per_mol": 2.87}
{"conformer": "3", "shape": "C1-C2-C5-C6 180°; C11-C12-C13-O14 24°; C12-C13-O15-H32 178°", "delta_e_kj_per_mol": 6.28}
{"conformer": "4", "shape": "C1-C2-C5-C6 0°; C11-C12-C13-O14 23°; C12-C13-O15-H32 178°", "delta_e_kj_per_mol": 9.54}
{"conformer": "5", "shape": "C1-C2-C5-C6 -180°; C11-C12-C13-O14 -44°; C12-C13-O15-H32 -3°", "delta_e_kj_per_mol": 21.86}